Distorted molecules, calculated positions (Å) and forces (eV/Å, ±0.009). Atoms in the order of the SMILES, hydrogens last

# O=C(Cc1ccncc1)NCS

Energy above the relaxed shape: 2.371 eV

atom x y z Fx Fy Fz
O1 0.679 1.162 3.021 -1.120 -2.768 -8.067
C2 0.448 0.685 1.529 1.479 1.387 5.592
C3 -0.625 1.330 0.660 0.243 0.120 0.823
C4 -0.860 0.698 -0.679 0.132 -0.148 -0.046
C5 -0.276 1.203 -1.838 0.015 0.032 0.064
C6 -0.501 0.559 -3.048 -0.011 -0.005 -0.063
N7 -1.250 -0.538 -3.179 -0.004 -0.006 0.031
C8 -1.808 -1.020 -2.065 0.024 0.031 -0.031
C9 -1.645 -0.446 -0.810 -0.021 -0.008 0.056
N10 1.205 -0.286 0.954 -0.848 1.301 1.655
C11 2.144 -1.018 1.760 0.299 -0.255 0.241
S12 1.392 -2.243 2.876 0.030 0.013 -0.145
H13 -0.336 2.374 0.546 -0.014 0.026 0.035
H14 -1.536 1.318 1.258 -0.005 0.046 0.010
H15 0.342 2.090 -1.802 0.008 0.003 0.001
H16 -0.059 0.942 -3.959 -0.003 -0.003 0.024
H17 -2.415 -1.906 -2.183 -0.016 -0.020 0.001
H18 -2.127 -0.885 0.054 0.005 -0.003 -0.001
H19 0.891 -0.690 0.088 -0.105 0.066 -0.144
H20 2.815 -1.572 1.110 -0.011 -0.010 -0.039
H21 2.715 -0.315 2.355 -0.065 0.079 0.004
H22 0.862 -1.331 3.698 -0.013 0.122 -0.001

# C=C/C=C(\C#CC)C(=O)C(C)(C)C

Energy above the relaxed shape: 1.861 eV

atom x y z Fx Fy Fz
C1 -2.994 3.575 -0.082 1.580 -1.207 2.627
C2 -2.126 2.565 -0.403 -0.937 0.558 -1.512
C3 -1.512 1.668 0.552 0.208 0.515 -0.946
C4 -0.654 0.651 0.247 -1.426 2.055 -0.435
C5 -0.394 0.428 -1.113 1.635 -2.342 -5.317
C6 -0.145 0.067 -2.309 -0.839 1.782 4.594
C7 0.204 -0.227 -3.697 -3.929 0.583 -0.928
C8 -0.118 -0.052 1.401 1.505 -2.956 -1.232
O9 -0.629 0.052 2.476 -0.498 0.576 1.587
C10 0.991 -1.133 1.167 -0.639 -1.662 1.232
C11 1.391 -1.685 2.573 -0.703 -0.774 -2.181
C12 0.384 -2.426 0.390 5.669 4.560 -1.242
C13 2.241 -0.533 0.469 -1.364 -0.406 4.086
H14 -3.354 4.247 -0.814 -0.485 0.438 -0.490
H15 -3.165 3.778 1.035 -0.028 -0.189 -1.903
H16 -1.939 2.410 -1.507 -0.022 -0.001 1.451
H17 -1.646 1.879 1.579 -0.352 0.113 0.939
H18 0.620 0.631 -4.229 0.436 -0.494 0.196
H19 0.668 -1.161 -3.742 1.597 -1.052 -0.282
H20 -0.801 -0.486 -4.282 1.732 0.772 1.145
H21 2.207 -2.382 2.429 -0.003 -0.413 0.089
H22 1.735 -0.918 3.149 1.060 2.167 1.687
H23 0.556 -2.110 3.113 -0.117 -0.340 -0.167
H24 0.204 -2.017 -0.553 -0.983 -0.048 -1.724
H25 -0.355 -2.847 0.845 -4.633 -2.232 2.649
H26 1.201 -3.113 0.286 0.477 -0.448 0.060
H27 1.958 -0.217 -0.447 -0.347 1.119 -3.025
H28 2.478 0.310 1.151 0.551 -0.357 -0.786
H29 2.985 -1.292 0.468 0.855 -0.314 -0.174

# C=C(C)[C@@H](N)C(=O)NCc1ccc(Cl)cc1

Energy above the relaxed shape: 0.284 eV

atom x y z Fx Fy Fz
C1 3.263 2.094 0.314 -1.084 -6.585 1.526
C2 2.308 1.238 -0.197 1.222 1.875 0.361
C3 2.108 -0.195 0.199 0.234 0.162 0.085
C4 1.381 1.801 -1.250 -0.104 -0.086 -0.070
N5 1.581 1.076 -2.512 -0.006 -0.004 -0.006
C6 -0.063 1.671 -0.767 -0.016 0.012 -0.029
O7 -0.502 2.402 0.106 -0.002 -0.013 0.000
N8 -0.779 0.690 -1.362 0.006 0.012 0.021
C9 -2.092 0.313 -0.872 -0.025 0.015 -0.005
C10 -2.016 -0.720 0.222 0.002 -0.021 0.025
C11 -1.658 -0.345 1.519 0.009 0.026 -0.012
C12 -1.523 -1.298 2.520 -0.006 -0.031 -0.013
C13 -1.754 -2.635 2.219 0.013 0.009 0.022
Cl14 -1.581 -3.828 3.464 -0.007 0.005 -0.006
C15 -2.120 -3.031 0.942 -0.010 -0.005 0.002
C16 -2.249 -2.065 -0.050 0.002 -0.003 -0.025
H17 3.933 1.626 1.087 -0.542 0.906 -0.821
H18 3.363 3.046 0.048 0.335 3.663 -1.061
H19 2.880 -0.511 0.897 -0.005 -0.011 0.009
H20 1.136 -0.333 0.676 -0.004 0.027 0.001
H21 2.134 -0.850 -0.673 0.003 0.047 0.010
H22 1.569 2.874 -1.330 -0.013 -0.010 -0.010
H23 1.171 1.593 -3.279 -0.001 0.007 -0.014
H24 2.572 1.002 -2.700 -0.013 0.005 0.004
H25 -0.260 0.078 -1.973 0.003 -0.006 -0.012
H26 -2.563 1.222 -0.503 0.001 -0.010 -0.005
H27 -2.676 -0.067 -1.709 0.003 0.004 0.007
H28 -1.472 0.699 1.734 -0.002 -0.005 -0.001
H29 -1.245 -1.015 3.524 0.000 0.011 0.005
H30 -2.302 -4.075 0.732 0.004 0.001 0.000
H31 -2.536 -2.368 -1.050 0.004 0.004 0.011